**Isomers (calculated, gas phase, 298.15 K)**

C9H13ClO (±0.2 kcal/mol):

isomer: ΔH relative to the lowest isomer listed (kcal/mol)
C=C[C@@H](C=O)C[C@H](C=C)CCl: 0.8
C=C[C@@H](C=O)C[C@@H](C=C)CCl: 0.0

C5H6O3 (±0.18 kcal/mol):

COC(=O)/C=C\C=O: 2.3
COC(=O)/C=C/C=O: 0.0

C10H10Cl2O (±0.6 kcal/mol):

ClC/C=C/OCc1ccc(Cl)cc1: 23.4
O=C(CCCl)Cc1ccc(Cl)cc1: 0.0